## Tautomeric equilibria (calculated, isolated molecules, 298.15 K, ±2 kJ/mol)

tautomer A	tautomer B	ΔH (A to B) (kJ/mol)	ΔG (A to B) (kJ/mol)
CC(=O)OCN=C(O)c1cccc(C(=O)O)c1	CC(=O)OCNC(=O)c1cccc(C(=O)O)c1	-51	-54
C=C(O)OCN=C(O)c1cccc(C(=O)O)c1	CC(=O)OCNC(=O)c1cccc(C(=O)O)c1	-165	-169
C=C(O)OCNC(=O)c1cccc(C(=O)O)c1	CC(=O)OCNC(=O)c1cccc(C(=O)O)c1	-111	-115
CC(O)=COC(O)C(=O)C(C)C	CC(=O)COC(=O)C(O)C(C)C	-94	-94
C=C(O)COC(O)C(=O)C(C)C	CC(=O)COC(=O)C(O)C(C)C	-109	-109
C=C(O)COC(O)=C(O)C(C)C	CC(=O)COC(=O)C(O)C(C)C	-161	-162
CC(O)=COC(O)=C(O)C(C)C	CC(=O)COC(=O)C(O)C(C)C	-153	-152